## Bond lengths and angles of CN(C)/C=N\Cc1ccc(Cl)cc1, calculated (isolated molecules, atoms numbered as in the SMILES, hydrogens last)

bond: length (Å)
C1-N2: 1.446
N2-C3: 1.447
N2-C4: 1.370
C4=N5: 1.278
N5-C6: 1.448
C6-C7: 1.513
C7:C8: 1.391
C8:C9: 1.392
C9:C10: 1.386
C10-Cl11: 1.734
C10:C12: 1.390
C12:C13: 1.388
C13:C7: 1.396

angle: value (degrees)
C1-N2-C3: 115.1
C1-N2-C4: 118.8
C3-N2-C4: 125.9
N2-C4-N5: 133.7
C4-N5-C6: 123.0
N5-C6-C7: 114.0
C6-C7-C8: 121.8
C6-C7-C13: 119.5
C8-C7-C13: 118.7
C7-C8-C9: 120.8
C8-C9-C10: 119.3
C9-C10-Cl11: 119.6
C9-C10-C12: 121.0
Cl11-C10-C12: 119.4